## Bond lengths and angles (computed, isolated molecules, atoms numbered as in the SMILES, hydrogens last)

### CS[C@@H]1C[C@@H](CN)CS[C@@]1(CNc1ncn[nH]1)NCCO

bond     length (Å)
C1-S2    1.803
S2-C3    1.825
C3-C4    1.530
C4-C5    1.528
C5-C6    1.532
C6-N7    1.456
C5-C8    1.522
C8-S9    1.807
S9-C10   1.827
C10-C11  1.546
C11-N12  1.463
N12-C13  1.377
C13:N14  1.321
N14:C15  1.365
C15:N16  1.316
N16:N17  1.363
C10-N18  1.460
N18-C19  1.464
C19-C20  1.516
C20-O21  1.415
C10-C3   1.539
N17:C13  1.346

angle       value (degrees)
C1-S2-C3    98.2
S2-C3-C4    111.4
S2-C3-C10   111.2
C4-C3-C10   112.1
C3-C4-C5    114.5
C4-C5-C6    109.2
C4-C5-C8    112.0
C6-C5-C8    110.8
C5-C6-N7    116.8
C5-C8-S9    112.7
C8-S9-C10   98.2
S9-C10-C11  105.6
S9-C10-N18  107.5
S9-C10-C3   109.1

### CS[C@@H]1C[C@@H](CN)CS[C@]1(CNc1ncn[nH]1)NCCO

bond     length (Å)
C1-S2    1.806
S2-C3    1.834
C3-C4    1.525
C4-C5    1.529
C5-C6    1.526
C6-N7    1.464
C5-C8    1.523
C8-S9    1.808
S9-C10   1.824
C10-C11  1.541
C11-N12  1.454
N12-C13  1.375
C13:N14  1.319
N14:C15  1.365
C15:N16  1.314
N16:N17  1.367
C10-N18  1.460
N18-C19  1.464
C19-C20  1.517
C20-O21  1.413
C10-C3   1.541
N17:C13  1.346

angle       value (degrees)
C1-S2-C3    105.4
S2-C3-C4    111.0
S2-C3-C10   112.7
C4-C3-C10   114.2
C3-C4-C5    114.0
C4-C5-C6    113.2
C4-C5-C8    110.3
C6-C5-C8    112.0
C5-C6-N7    110.8
C5-C8-S9    113.2
C8-S9-C10   100.8
S9-C10-C11  104.5
S9-C10-N18  111.4
S9-C10-C3   109.1

### CS[C@@H]1C[C@H](CN)CS[C@@]1(CNc1ncn[nH]1)NCCO

bond     length (Å)
C1-S2    1.802
S2-C3    1.828
C3-C4    1.533
C4-C5    1.539
C5-C6    1.525
C6-N7    1.461
C5-C8    1.522
C8-S9    1.821
S9-C10   1.824
C10-C11  1.540
C11-N12  1.460
N12-C13  1.379
C13:N14  1.325
N14:C15  1.360
C15:N16  1.321
N16:N17  1.360
C10-N18  1.476
N18-C19  1.472
C19-C20  1.521
C20-O21  1.415
C10-C3   1.544
N17:C13  1.335

angle       value (degrees)
C1-S2-C3    98.0
S2-C3-C4    112.4
S2-C3-C10   111.3
C4-C3-C10   112.2
C3-C4-C5    115.2
C4-C5-C6    110.6
C4-C5-C8    112.9
C6-C5-C8    109.4
C5-C6-N7    110.4
C5-C8-S9    114.5
C8-S9-C10   101.3
S9-C10-C11  107.4
S9-C10-N18  108.0
S9-C10-C3   109.6

### CS[C@@H]1C[C@@H](CSc2ncsc2NO)C[C@@H]1CN

bond     length (Å)
C1-S2    1.801
S2-C3    1.820
C3-C4    1.527
C4-C5    1.535
C5-C6    1.517
C6-S7    1.820
S7-C8    1.750
C8:N9    1.378
N9:C10   1.298
C10:S11  1.727
S11:C12  1.719
C12-N13  1.397
N13-O14  1.438
C5-C15   1.544
C15-C16  1.541
C16-C17  1.518
C17-N18  1.461
C16-C3   1.538
C12:C8   1.370

angle      value (degrees)
C1-S2-C3   99.0
S2-C3-C4   112.7
S2-C3-C16  110.7
C4-C3-C16  102.0
C3-C4-C5   104.1
C4-C5-C6   112.1
C4-C5-C15  104.8
C6-C5-C15  114.8
C5-C6-S7   114.0
C6-S7-C8   99.2
S7-C8-N9   122.2
S7-C8-C12  122.6
N9-C8-C12  115.2
C8-N9-C10  110.0

### CS[C@@H]1C[C@@](Cl)(/C(S)=C(/C)B(O)O)CS1

bond     length (Å)
C1-S2    1.802
S2-C3    1.811
C3-C4    1.535
C4-C5    1.527
C5-Cl6   1.805
C5-C7    1.530
C7-S8    1.778
C7=C9    1.346
C9-C10   1.511
C9-B11   1.581
B11-O12  1.367
B11-O13  1.362
C5-C14   1.528
C14-S15  1.811
S15-C3   1.821

angle       value (degrees)
C1-S2-C3    98.3
S2-C3-C4    116.6
S2-C3-S15   108.6
C4-C3-S15   106.9
C3-C4-C5    109.7
C4-C5-Cl6   107.5
C4-C5-C7    116.7
C4-C5-C14   104.8
Cl6-C5-C7   108.5
Cl6-C5-C14  108.8
C7-C5-C14   110.2
C5-C7-S8    117.1
C5-C7-C9    123.1
S8-C7-C9    118.9